# Calculated bond dissociation enthalpy by substituent (isolated molecules, 298.15 K, machine-learned potential, ±1.9 kJ/mol)

| substituent | molecule | product | bond dissociation enthalpy (kJ/mol) |
| --- | --- | --- | --- |
| 4-fluorophenyl | Fc1ccc(CC(F)S)cc1 | [CH2]c1ccc(F)cc1 + F[CH]S | 323.2 |
| 4-pyridyl | FC(S)Cc1ccncc1 | F[CH]S + [CH2]c1ccncc1 | 324.2 |
| carboxy | O=C(O)CC(F)S | [CH2]C(=O)O + F[CH]S | 349.5 |
| methoxycarbonyl | COC(=O)CC(F)S | [CH2]C(=O)OC + F[CH]S | 351.3 |
| bromo | FC(S)CBr | F[CH]S + [CH2]Br | 362.9 |
| carboxymethyl | O=C(O)CCC(F)S | [CH2]CC(=O)O + F[CH]S | 373.9 |
| aminomethyl | NCCC(F)S | [CH2]CN + F[CH]S | 374.4 |
| H | CC(F)S | [CH3] + F[CH]S | 374.4 |

| substituent | molecule | product | bond dissociation enthalpy (kJ/mol) |
| --- | --- | --- | --- |
| dimethylamino | CN(C)c1ccc(C#N)[nH]1 | CN(C)C1=CC=C(C#N)[N]1 + [H] | 319.6 |
| amino | N#Cc1ccc(N)[nH]1 | N#CC1=CC=C(N)[N]1 + [H] | 331.3 |
| methoxy | COc1ccc(C#N)[nH]1 | COC1=CC=C(C#N)[N]1 + [H] | 343.9 |
| fluoro | N#Cc1ccc(F)[nH]1 | N#CC1=CC=C(F)[N]1 + [H] | 367.1 |
| cyclopropyl | N#Cc1ccc(C2CC2)[nH]1 | N#CC1=CC=C(C2CC2)[N]1 + [H] | 373.8 |
| 4-nitrophenyl | N#Cc1ccc(-c2ccc([N+](=O)[O-])cc2)[nH]1 | N#CC1=CC=C(c2ccc([N+](=O)[O-])cc2)[N]1 + [H] | 377.8 |
| tert-butyl | CC(C)(C)c1ccc(C#N)[nH]1 | CC(C)(C)C1=CC=C(C#N)[N]1 + [H] | 389.1 |
| benzyl | N#Cc1ccc(Cc2ccccc2)[nH]1 | N#CC1=CC=C(Cc2ccccc2)[N]1 + [H] | 391.3 |
| aminomethyl | N#Cc1ccc(CN)[nH]1 | N#CC1=CC=C(CN)[N]1 + [H] | 397.7 |
| H | N#Cc1ccc[nH]1 | N#CC1=CC=C[N]1 + [H] | 404.3 |
| nitro | N#Cc1ccc([N+](=O)[O-])[nH]1 | N#CC1=CC=C([N+](=O)[O-])[N]1 + [H] | 419.5 |
| methoxycarbonyl | COC(=O)c1ccc(C#N)[nH]1 | COC(=O)C1=CC=C(C#N)[N]1 + [H] | 422.8 |